# Computed conformers (gas phase, atoms numbered as in the SMILES, hydrogens last, ±0.4 kJ/mol)

## C=C[C@@H](S/C=C/C(=O)OC)c1ccc(OC)cc1

conformer  shape                                                                                       ΔE (kJ/mol)
1          C1-C2-C3-S4 113°; C2-C3-S4-C5 -59°; C3-S4-C5-C6 -172°; C5-C6-C7-O8 -2°; C6-C7-O9-C10 180°   0.0
2          C1-C2-C3-S4 110°; C2-C3-S4-C5 173°; C3-S4-C5-C6 173°; C5-C6-C7-O8 1°; C6-C7-O9-C10 -180°    2.2
3          C1-C2-C3-S4 -4°; C2-C3-S4-C5 -68°; C3-S4-C5-C6 175°; C5-C6-C7-O8 0°; C6-C7-O9-C10 -180°     3.0
4          C1-C2-C3-S4 115°; C2-C3-S4-C5 -59°; C3-S4-C5-C6 -176°; C5-C6-C7-O8 177°; C6-C7-O9-C10 179°  3.4

## C=C[C@@H](S/C=C\C(=O)OC)c1ccc(OC)cc1

conformer  shape                                                                                        ΔE (kJ/mol)
1          C1-C2-C3-S4 116°; C2-C3-S4-C5 -61°; C3-S4-C5-C6 -178°; C5-C6-C7-O8 0°; C6-C7-O9-C10 180°     0.0
2          C1-C2-C3-S4 109°; C2-C3-S4-C5 174°; C3-S4-C5-C6 177°; C5-C6-C7-O8 2°; C6-C7-O9-C10 180°      2.4
3          C1-C2-C3-S4 116°; C2-C3-S4-C5 -60°; C3-S4-C5-C6 -175°; C5-C6-C7-O8 177°; C6-C7-O9-C10 179°   5.8
4          C1-C2-C3-S4 -131°; C2-C3-S4-C5 -70°; C3-S4-C5-C6 178°; C5-C6-C7-O8 1°; C6-C7-O9-C10 -180°    6.9
5          C1-C2-C3-S4 108°; C2-C3-S4-C5 173°; C3-S4-C5-C6 178°; C5-C6-C7-O8 -180°; C6-C7-O9-C10 -180°  7.7

## C=C[C@@H](S/C=C/C(=O)OC)c1ccccc1

conformer  shape                                                                                       ΔE (kJ/mol)
1          C1-C2-C3-S4 114°; C2-C3-S4-C5 -61°; C3-S4-C5-C6 -176°; C5-C6-C7-O8 -2°; C6-C7-O9-C10 -180°  0.0
2          C1-C2-C3-S4 109°; C2-C3-S4-C5 176°; C3-S4-C5-C6 -179°; C5-C6-C7-O8 3°; C6-C7-O9-C10 180°    3.0
3          C1-C2-C3-S4 -4°; C2-C3-S4-C5 -68°; C3-S4-C5-C6 179°; C5-C6-C7-O8 0°; C6-C7-O9-C10 -180°     3.1
4          C1-C2-C3-S4 -2°; C2-C3-S4-C5 72°; C3-S4-C5-C6 -169°; C5-C6-C7-O8 -1°; C6-C7-O9-C10 -180°    3.8
5          C1-C2-C3-S4 1°; C2-C3-S4-C5 71°; C3-S4-C5-C6 171°; C5-C6-C7-O8 -2°; C6-C7-O9-C10 180°       4.3

## C=C[C@@H](S/C=C\C(=O)OC)c1ccccc1

conformer  shape                                                                                       ΔE (kJ/mol)
1          C1-C2-C3-S4 117°; C2-C3-S4-C5 -61°; C3-S4-C5-C6 -178°; C5-C6-C7-O8 -1°; C6-C7-O9-C10 180°   0.0
2          C1-C2-C3-S4 -122°; C2-C3-S4-C5 52°; C3-S4-C5-C6 176°; C5-C6-C7-O8 1°; C6-C7-O9-C10 -180°    4.5
3          C1-C2-C3-S4 117°; C2-C3-S4-C5 -60°; C3-S4-C5-C6 -176°; C5-C6-C7-O8 178°; C6-C7-O9-C10 179°  5.8
4          C1-C2-C3-S4 -4°; C2-C3-S4-C5 -68°; C3-S4-C5-C6 179°; C5-C6-C7-O8 -179°; C6-C7-O9-C10 180°   8.6

## C=C[C@@H](S/C=C/C(=O)OC)c1cccs1

conformer  shape                                                                                       ΔE (kJ/mol)
1          C1-C2-C3-S4 114°; C2-C3-S4-C5 -59°; C3-S4-C5-C6 -177°; C5-C6-C7-O8 -1°; C6-C7-O9-C10 180°   0.0
2          C1-C2-C3-S4 110°; C2-C3-S4-C5 172°; C3-S4-C5-C6 174°; C5-C6-C7-O8 2°; C6-C7-O9-C10 180°     1.4
3          C1-C2-C3-S4 115°; C2-C3-S4-C5 71°; C3-S4-C5-C6 -168°; C5-C6-C7-O8 -1°; C6-C7-O9-C10 180°    1.5
4          C1-C2-C3-S4 -127°; C2-C3-S4-C5 56°; C3-S4-C5-C6 164°; C5-C6-C7-O8 0°; C6-C7-O9-C10 -180°    3.0
5          C1-C2-C3-S4 116°; C2-C3-S4-C5 -58°; C3-S4-C5-C6 -174°; C5-C6-C7-O8 178°; C6-C7-O9-C10 179°  3.5

## C=C[C@@H](S/C=C/C(C)(C)C)[S@@](C)=O

conformer  shape                                                                                      ΔE (kJ/mol)
1          C1-C2-C3-S4 120°; C2-C3-S4-C5 51°; C3-S4-C5-C6 -133°; C5-C6-C7-C8 -2°; C2-C3-S11-C12 174°  0.0
2          C1-C2-C3-S4 125°; C2-C3-S4-C5 -162°; C3-S4-C5-C6 134°; C5-C6-C7-C8 3°; C2-C3-S11-C12 71°   0.6
3          C1-C2-C3-S4 0°; C2-C3-S4-C5 -82°; C3-S4-C5-C6 139°; C5-C6-C7-C8 3°; C2-C3-S11-C12 -66°     3.3